# Electron affinities of radicals (calculated, gas phase, 298.15 K, ±0.02 eV)

radical,anion,electron affinity (eV)
[O]C(CCF)c1ccc(Cl)cc1,[O-]C(CCF)c1ccc(Cl)cc1,2.743
[O]C(CCF)Oc1ccccc1,[O-]C(CCF)Oc1ccccc1,3.109
[O]B(O)CC(O)C1CO1,[O-]B(O)CC(O)C1CO1,3.622